## Calculated vibrations of C=CCCCCCCc1ccccc1, C14H20 (isolated molecules, harmonic)

Harmonic vibrations (cm^-1): 23, 30, 35, 60, 76, 108, 120, 149, 176, 202, 242, 326, 356, 381, 411, 444, 471, 506, 578, 629, 650, 711, 734, 747, 764, 787, 842, 859, 877, 926, 932, 941, 958, 986, 993, 1004, 1019, 1019, 1043, 1049, 1052, 1071, 1086, 1089, 1110, 1133, 1172, 1198, 1207, 1210, 1234, 1256, 1273, 1305, 1314, 1326, 1333, 1335, 1340, 1356, 1368, 1374, 1401, 1414, 1459, 1486, 1487, 1489, 1490, 1496, 1503, 1515, 1533, 1632, 1654, 1694, 3007, 3011, 3014, 3020, 3024, 3032, 3040, 3051, 3058, 3072, 3079, 3083, 3136, 3145, 3166, 3169, 3184, 3193, 3206, 3235
Zero-point energy: 190.8 kcal/mol
Entropy at 298.15 K (vibrations below 60 cm^-1 counted as 60): 516.8 J/(mol K)
Rotational constants (GHz): 1.201, 0.228, 0.208